**Bond dissociation enthalpies (calculated, isolated molecules, 298.15 K, machine-learned potential, ±0.7 kcal/mol)**

CSC1(C(=O)OC2CCCC2)CCC(Cc2ccnnc2)C1

bond	radicals formed	bond dissociation enthalpy (kcal/mol)
C-S	methyl radical, [CH3] + O=C(OC1CCCC1)C1([S])CCC(Cc2ccnnc2)C1	74.1
C-S	C[S] + O=C(OC1CCCC1)[C]1CCC(Cc2ccnnc2)C1	63.4
C-C	CS[C]1CCC(Cc2ccnnc2)C1 + O=[C]OC1CCCC1	84.3
C-O	CSC1([C]=O)CCC(Cc2ccnnc2)C1 + [O]C1CCCC1	100.1
C-O	CSC1(C([O])=O)CCC(Cc2ccnnc2)C1 + [CH]1CCCC1	84.0
C-C	CSC1(C(=O)OC2CCCC2)C[CH]CC1 + [CH2]c1ccnnc1	76.0
C-C	[CH2]C1CCC(SC)(C(=O)OC2CCCC2)C1 + [c]1ccnnc1	104.0
C-H	[CH2]SC1(C(=O)OC2CCCC2)CCC(Cc2ccnnc2)C1 + hydrogen atom, [H]	94.2
C-H	CSC1(C(=O)O[C]2CCCC2)CCC(Cc2ccnnc2)C1 + hydrogen atom, [H]	98.0
C-H	CSC1(C(=O)OC2[CH]CCC2)CCC(Cc2ccnnc2)C1 + hydrogen atom, [H]	96.9
C-H	CSC1(C(=O)OC2C[CH]CC2)CCC(Cc2ccnnc2)C1 + hydrogen atom, [H]	96.9
C-H	CSC1(C(=O)OC2CCCC2)[CH]CC(Cc2ccnnc2)C1 + hydrogen atom, [H]	96.6
C-H	CSC1(C(=O)OC2CCCC2)C[CH]C(Cc2ccnnc2)C1 + hydrogen atom, [H]	97.1
C-H	CSC1(C(=O)OC2CCCC2)CC[C](Cc2ccnnc2)C1 + hydrogen atom, [H]	93.5
C-H	CSC1(C(=O)OC2CCCC2)CCC([CH]c2ccnnc2)C1 + hydrogen atom, [H]	89.2
C-H	CSC1(C(=O)OC2CCCC2)CCC(Cc2[c]cnnc2)C1 + hydrogen atom, [H]	111.1
C-H	CSC1(C(=O)OC2CCCC2)CCC(Cc2c[c]nnc2)C1 + hydrogen atom, [H]	108.5
C-H	CSC1(C(=O)OC2CCCC2)CCC(Cc2[c]nncc2)C1 + hydrogen atom, [H]	107.8
C-H	CSC1(C(=O)OC2CCCC2)[CH]C(Cc2ccnnc2)CC1 + hydrogen atom, [H]	96.6

NCc1oc(C(F)(F)F)cc1Cc1ccccc1

bond	radicals formed	bond dissociation enthalpy (kcal/mol)
C-N	amino radical, [NH2] + [CH2]c1oc(C(F)(F)F)cc1Cc1ccccc1	70.8
C-C	[CH2]N + FC(F)(F)c1cc(Cc2ccccc2)[c]o1	106.6
C-C	NCc1o[c]cc1Cc1ccccc1 + F[C](F)F	115.8
C-F	NCc1oc([C](F)F)cc1Cc1ccccc1 + fluorine atom, [F]	118.1
C-C	NCc1[c]cc(C(F)(F)F)o1 + benzyl radical, [CH2]c1ccccc1	99.1
C-C	[CH2]c1cc(C(F)(F)F)oc1CN + phenyl radical, [c]1ccccc1	92.4
N-H	[NH]Cc1oc(C(F)(F)F)cc1Cc1ccccc1 + hydrogen atom, [H]	101.9
C-H	N[CH]c1oc(C(F)(F)F)cc1Cc1ccccc1 + hydrogen atom, [H]	81.7
C-H	NCc1oc(C(F)(F)F)[c]c1Cc1ccccc1 + hydrogen atom, [H]	120.6
C-H	NCc1oc(C(F)(F)F)cc1[CH]c1ccccc1 + hydrogen atom, [H]	83.4
C-H	NCc1oc(C(F)(F)F)cc1Cc1[c]cccc1 + hydrogen atom, [H]	112.7
C-H	NCc1oc(C(F)(F)F)cc1Cc1c[c]ccc1 + hydrogen atom, [H]	112.8
C-H	NCc1oc(C(F)(F)F)cc1Cc1cc[c]cc1 + hydrogen atom, [H]	113.1